# Bond dissociation enthalpies (calculated, isolated molecules, 298.15 K, some bonds left out, machine-learned potential, ±0.5 kcal/mol)

## CC#CCN=C(CCF)OC

bond: radicals formed | bond dissociation enthalpy (kcal/mol)
- C-C: methyl radical ([CH3]) + [C]#CCN=C(CCF)OC | 125.1
- C-F: [CH2]CC(=NCC#CC)OC + fluorine atom ([F]) | 113.2
- C-C: [C]#CC + [CH2]N=C(CCF)OC | 112.4
- C-H: CC#CCN=C(C[CH]F)OC + hydrogen atom ([H]) | 100.0
- C-H: [CH2]OC(CCF)=NCC#CC + hydrogen atom ([H]) | 99.1
- C-O: CC#CCN=[C]CCF + methoxy radical (C[O]) | 96.6
- C-C: CC#CCN=[C]OC + [CH2]CF | 95.3
- C-H: CC#CCN=C([CH]CF)OC + hydrogen atom ([H]) | 94.5
- C-H: [CH2]C#CCN=C(CCF)OC + hydrogen atom ([H]) | 90.8
- C-C: [CH2]C(=NCC#CC)OC + [CH2]F | 85.4
- C-H: CC#C[CH]N=C(CCF)OC + hydrogen atom ([H]) | 80.7
- C-O: CC#CCN=C([O])CCF + methyl radical ([CH3]) | 72.7
- C-N: [CH2]C#CC + COC(=[N])CCF | 67.6

## COP(=O)(OC)Oc1ccc(OC(C)=O)o1

- C-H: COP(=O)(OC)Oc1[c]cc(OC(C)=O)o1 + hydrogen atom ([H]) | 122.3
- C-H: COP(=O)(OC)Oc1c[c]c(OC(C)=O)o1 + hydrogen atom ([H]) | 121.0
- O-P: methoxy radical (C[O]) + CO[P](=O)Oc1ccc(OC(C)=O)o1 | 112.1
- C-O: COP([O])(=O)OC + CC(=O)Oc1cc[c]o1 | 110.6
- C-O: COP(=O)(OC)Oc1cc[c]o1 + CC([O])=O | 106.0
- C-H: [CH2]OP(=O)(OC)Oc1ccc(OC(C)=O)o1 + hydrogen atom ([H]) | 100.6
- C-H: [CH2]C(=O)Oc1ccc(OP(=O)(OC)OC)o1 + hydrogen atom ([H]) | 97.9
- C-C: COP(=O)(OC)Oc1ccc(O[C]=O)o1 + methyl radical ([CH3]) | 94.8
- C-O: methyl radical ([CH3]) + COP([O])(=O)Oc1ccc(OC(C)=O)o1 | 66.6
- O-P: CO[P](=O)OC + CC(=O)Oc1ccc([O])o1 | 66.5
- C-O: COP(=O)(OC)Oc1ccc([O])o1 + acetyl radical (C[C]=O) | 51.4

## CC(=O)NCOC(=O)CN

- N-H: CC(=O)[N]COC(=O)CN + hydrogen atom ([H]) | 110.5
- N-H: CC(=O)NCOC(=O)C[NH] + hydrogen atom ([H]) | 99.8
- C-O: CC(=O)NC[O] + NC[C]=O | 99.4
- C-H: [CH2]C(=O)NCOC(=O)CN + hydrogen atom ([H]) | 98.4
- C-H: CC(=O)N[CH]OC(=O)CN + hydrogen atom ([H]) | 98.3
- C-N: CC([NH])=O + [CH2]OC(=O)CN | 98.0
- C-N: acetyl radical (C[C]=O) + [NH]COC(=O)CN | 97.3
- C-C: methyl radical ([CH3]) + NCC(=O)OCN[C]=O | 89.4
- C-C: CC(=O)NCO[C]=O + [CH2]N | 86.3
- C-N: [CH2]C(=O)OCNC(C)=O + amino radical ([NH2]) | 81.3
- C-H: CC(=O)NCOC(=O)[CH]N + hydrogen atom ([H]) | 79.1